**Electron affinities of radicals, calculated (gas phase, 298.15 K, ±1.9 kJ/mol)**

| radical | anion | electron affinity (kJ/mol) |
| --- | --- | --- |
| COC(=O)[CH]C=CF | COC(=O)[CH-]C=CF | 172.2 |
| COC(=O)[CH]C=CN | COC(=O)[CH-]C=CN | 123.9 |
| COC(=O)CC=C[NH] | COC(=O)CC=C[NH-] | 129.1 |
| COC(=O)[CH]C=CO | COC(=O)[CH-]C=CO | 153.1 |
| COC(=O)CC=C[O] | COC(=O)CC=C[O-] | 201.7 |
| COC(=O)[CH]C=CS | COC(=O)[CH-]C=CS | 182.9 |
| COC(=O)CC=C[S] | COC(=O)CC=C[S-] | 225.8 |
| COC(=O)[CH]C=CSC | COC(=O)[CH-]C=CSC | 178.0 |
| COC=C[CH]C(=O)OC | COC=C[CH-]C(=O)OC | 142.6 |